Enthalpies of isomers, calculated (isolated molecules, 298.15 K)

**C14H24N4O (±3 kJ/mol)**

isomer: relative enthalpy (kJ/mol)
CC[C@]1(COc2cn[nH]n2)CCC[C@]2(C)CNC[C@@H]21: 0.0
CC(C)(C)c1nc(/C=C\C2CCNCC2)c(NO)[nH]1: 54.1

**C6H15O2PS (±0.8 kJ/mol)**

CSC[C@H](O)[C@@H](O)P(C)C: 0.5
CSC[C@H](O)[C@H](O)P(C)C: 0.0

**C12H17N3O4S (±1.3 kJ/mol)**

CN[C@H]1CC[C@H](S(=O)(=O)c2ccccn2)C[C@@H]1[N+](=O)[O-]: 0.0
CN[C@H]1CC[C@@H](S(=O)(=O)c2ccccn2)C[C@H]1[N+](=O)[O-]: 3.3
CN[C@H]1CC[C@H](S(=O)(=O)c2ccccn2)C[C@H]1[N+](=O)[O-]: 5.8
CN[C@H]1CC[C@@H](S(=O)(=O)c2ccccn2)C[C@@H]1[N+](=O)[O-]: 8.4

**C5H8BNO3 (±0.8 kJ/mol)**

N#CC/C=C\[C@H](O)B(O)O: 2.3
N#CC/C=C/[C@H](O)B(O)O: 0.0

**C4H8FNO (±1.4 kJ/mol)**

NCC(=O)CCF: 57.8
CC[C@H](CF)N=O: 257.2
CCNC(=O)CF: 0.0
CN(C)C(=O)CF: 50.0
N/C=C\OCCF: 144.1
N[C@H](F)C[C@H]1CO1: 127.2

**C10H11NO2 (±2 kJ/mol)**

COc1ccc(C2=NOCC2)cc1: 235.1
c1ccc(O[C@H]2N[C@@H]2[C@@H]2CO2)cc1: 298.9
Nc1ccc([C@H]2COC(=O)C2)cc1: 0.0
c1ccc(O[N@]2C[C@H]2[C@@H]2CO2)cc1: 434.1
Nc1ccc([C@H]2CCOC2=O)cc1: 1.9
CC(=O)[C@H]1N[C@@H]1Oc1ccccc1: 170.0

**C8H16O (±0.8 kJ/mol)**

CCC/C(O)=C\C(C)C: 3.1
CCC/C(O)=C/C(C)C: 0.0

**C4FN9O3 (±1.1 kJ/mol)**

O=[N+]([O-])c1nnc(F)nc1/N=N/c1nnon1: 0.0
O=[N+]([O-])c1nnc(F)nc1/N=N\c1nnon1: 24.0